Isomers of C10H16ClN3O (computed, gas phase, 298.15 K, ±1 kJ/mol):

isomer,enthalpy above the lowest of these (kJ/mol)
C#C[C@H]1CN[C@@](O)(Cl)[C@]2(CC)NCN[C@H]12,0.0
C#C[C@H]1CN[C@](O)(Cl)[C@@]2(CC)NCN[C@@H]12,4.3
C#C[C@H]1CN[C@](O)(Cl)[C@@]2(CC)NCN[C@H]12,30.5
C#C[C@H]1CN[C@](O)(Cl)[C@]2(CC)NCN[C@@H]12,44.5